**Geometry (computed, gas phase, Å, at the energy minimum)**

C[Si](C)(C)c1cccnc1C1CC1, C11H17NSi

Rotational constants (GHz): 0.896, 0.611, 0.424

30
C[Si](C)(C)c1cccnc1C1CC1
C -1.78 -0.23 1.91
Si -1.24 0.92 0.54
C -2.77 1.67 -0.22
C -0.18 2.31 1.20
C -0.33 -0.04 -0.80
C -0.86 -0.09 -2.10
C -0.22 -0.79 -3.11
C 0.96 -1.44 -2.79
N 1.51 -1.43 -1.57
C 0.88 -0.74 -0.60
C 1.56 -0.77 0.72
C 3.07 -0.73 0.76
C 2.35 -1.99 1.12
H -2.34 0.33 2.66
H -2.43 -1.01 1.52
H -0.94 -0.71 2.41
H -3.31 2.23 0.54
H -2.53 2.36 -1.03
H -3.45 0.91 -0.61
H 0.07 3.01 0.40
H -0.72 2.86 1.97
H 0.76 1.96 1.63
H -1.78 0.43 -2.32
H -0.62 -0.83 -4.11
H 1.50 -2.01 -3.54
H 1.05 -0.25 1.52
H 3.56 -0.70 -0.20
H 3.53 -0.16 1.55
H 2.31 -2.28 2.16
H 2.37 -2.79 0.39

O=C(O)Cc1cccnc1Cc1ccccc1, C14H13NO2

Rotational constants (GHz): 0.651, 0.378, 0.274

30
O=C(O)Cc1cccnc1Cc1ccccc1
O 1.60 -2.53 1.43
C 0.51 -2.21 1.82
O 0.09 -2.46 3.08
C -0.54 -1.49 1.02
C -0.65 -0.04 1.44
C -1.65 0.37 2.31
C -1.73 1.70 2.68
C -0.80 2.59 2.16
N 0.18 2.22 1.33
C 0.26 0.93 0.98
C 1.38 0.58 0.02
C 0.89 0.31 -1.38
C 1.28 -0.83 -2.07
C 0.84 -1.08 -3.36
C -0.01 -0.18 -3.99
C -0.41 0.97 -3.31
C 0.03 1.22 -2.02
H 0.83 -2.89 3.53
H -0.28 -1.57 -0.03
H -1.50 -1.98 1.20
H -2.36 -0.36 2.69
H -2.50 2.05 3.36
H -0.83 3.64 2.42
H 1.92 -0.29 0.38
H 2.06 1.43 0.02
H 1.94 -1.54 -1.57
H 1.15 -1.98 -3.88
H -0.36 -0.37 -4.99
H -1.07 1.68 -3.79
H -0.28 2.11 -1.50

C[C@@]12C[C@@](N)(C#N)C[C@@](Cl)(C(F)F)C[C@]1(C(F)(F)F)CC[C@H]2CO, C15H20ClF5N2O

Rotational constants (GHz): 0.273, 0.231, 0.177

44
C[C@@]12C[C@@](N)(C#N)C[C@@](Cl)(C(F)F)C[C@]1(C(F)(F)F)CC[C@H]2CO
C 1.17 -0.94 2.07
C 0.64 -0.26 0.80
C 0.81 -1.33 -0.29
C 0.37 -1.10 -1.74
N 1.00 0.09 -2.30
C 0.83 -2.33 -2.47
N 1.21 -3.25 -3.05
C -1.15 -1.08 -1.93
C -1.88 0.19 -1.52
Cl -1.77 1.43 -2.85
C -3.39 -0.10 -1.51
F -3.79 -0.61 -2.70
F -3.69 -1.04 -0.58
C -1.44 0.95 -0.25
C -0.80 0.32 1.03
C -1.77 -0.62 1.74
F -1.43 -0.87 3.01
F -1.86 -1.82 1.14
F -3.00 -0.09 1.79
C -0.53 1.54 1.96
C 0.87 2.05 1.59
C 1.44 1.05 0.56
C 2.95 0.98 0.67
O 3.46 0.18 -0.40
H 1.16 -0.28 2.94
H 0.60 -1.83 2.32
H 2.20 -1.25 1.90
H 0.30 -2.24 0.05
H 1.87 -1.57 -0.31
H 2.01 0.04 -2.16
H 0.81 0.17 -3.29
H -1.39 -1.27 -2.97
H -1.56 -1.90 -1.35
H -3.97 0.80 -1.30
H -2.31 1.52 0.09
H -0.72 1.68 -0.59
H -0.56 1.23 3.00
H -1.30 2.30 1.83
H 0.85 3.05 1.18
H 1.50 2.08 2.48
H 1.22 1.40 -0.44
H 3.26 0.58 1.63
H 3.34 2.00 0.59
H 4.42 0.18 -0.35

C[C@@]12C[C@@](N)(C#N)C[C@](Cl)(C(F)F)C[C@@]1(C(F)(F)F)CC[C@H]2CO, C15H20ClF5N2O

Rotational constants (GHz): 0.311, 0.213, 0.165

44
C[C@@]12C[C@@](N)(C#N)C[C@](Cl)(C(F)F)C[C@@]1(C(F)(F)F)CC[C@H]2CO
C 0.37 -1.44 1.21
C -0.32 -0.80 -0.00
C -1.41 0.17 0.47
C -1.03 1.34 1.39
N -2.26 2.13 1.53
C -0.64 0.86 2.74
N -0.45 0.53 3.83
C -0.01 2.34 0.83
C 1.45 1.97 0.52
Cl 2.38 1.97 2.06
C 1.99 3.14 -0.31
F 3.33 3.04 -0.50
F 1.77 4.32 0.31
C 1.82 0.66 -0.23
C 0.76 -0.18 -0.96
C 0.23 0.59 -2.18
F -0.47 -0.18 -3.03
F -0.54 1.64 -1.91
F 1.27 1.07 -2.89
C 1.42 -1.45 -1.55
C 0.30 -2.51 -1.64
C -0.91 -1.94 -0.87
C -1.63 -3.07 -0.14
O -2.77 -2.56 0.53
H -0.39 -1.85 1.88
H 1.04 -2.25 0.92
H 0.95 -0.73 1.80
H -2.16 -0.42 1.00
H -1.92 0.62 -0.38
H -2.13 2.86 2.23
H -3.01 1.54 1.86
H 0.04 3.17 1.52
H -0.47 2.73 -0.08
H 1.51 3.17 -1.29
H 2.28 -0.00 0.49
H 2.61 0.89 -0.94
H 2.21 -1.78 -0.88
H 1.88 -1.25 -2.51
H 0.63 -3.45 -1.20
H 0.03 -2.72 -2.67
H -1.63 -1.51 -1.56
H -1.92 -3.81 -0.89
H -0.95 -3.56 0.57
H -3.24 -3.29 0.93

CS(=O)(=O)[C@@H]1C[C@@H](CCC[C@H]2CNC[C@@H](C(F)(F)F)C2)[C@H](CO)N1, C15H27F3N2O3S

Rotational constants (GHz): 0.366, 0.115, 0.107

51
CS(=O)(=O)[C@@H]1C[C@@H](CCC[C@H]2CNC[C@@H](C(F)(F)F)C2)[C@H](CO)N1
C -0.53 -2.13 -4.41
S -0.19 -2.36 -2.69
O -0.98 -1.41 -1.96
O -0.30 -3.76 -2.38
C 1.55 -1.89 -2.53
C 1.95 -1.95 -1.06
C 1.76 -0.51 -0.59
C 2.53 -0.15 0.67
C 1.94 -0.75 1.95
C 0.93 0.16 2.66
C -0.30 0.58 1.86
C -1.19 -0.61 1.49
N -2.33 -0.13 0.74
C -3.19 0.72 1.54
C -2.39 1.97 1.91
C -3.23 2.94 2.70
F -3.62 2.44 3.88
F -2.56 4.07 2.97
F -4.34 3.30 2.04
C -1.12 1.59 2.66
C 2.16 0.31 -1.81
C 1.51 1.68 -1.88
O 0.12 1.65 -1.67
N 1.72 -0.52 -2.95
H 0.08 -2.82 -4.99
H -0.32 -1.09 -4.67
H -1.58 -2.35 -4.54
H 2.09 -2.61 -3.16
H 3.01 -2.23 -1.00
H 1.37 -2.69 -0.50
H 0.69 -0.35 -0.43
H 3.56 -0.48 0.55
H 2.57 0.94 0.78
H 1.48 -1.72 1.73
H 2.74 -0.96 2.66
H 1.46 1.07 2.97
H 0.60 -0.33 3.59
H 0.00 1.06 0.93
H -0.65 -1.33 0.87
H -1.48 -1.13 2.42
H -2.85 -0.90 0.34
H -4.07 0.99 0.96
H -3.53 0.23 2.47
H -2.13 2.48 0.98
H -1.40 1.14 3.62
H -0.53 2.47 2.87
H 3.25 0.44 -1.83
H 1.75 2.14 -2.85
H 1.93 2.32 -1.10
H -0.24 0.85 -2.08
H 2.31 -0.42 -3.76

COC(=O)[C@@H](F)CC(=O)O, C5H7FO4

Rotational constants (GHz): 2.190, 0.919, 0.829

17
COC(=O)[C@@H](F)CC(=O)O
C 2.23 1.23 -1.40
O 1.50 0.03 -1.10
C 0.20 0.22 -0.97
O -0.39 1.25 -1.16
C -0.55 -1.05 -0.59
F 0.30 -2.07 -0.23
C -1.54 -0.79 0.52
C -0.88 -0.23 1.75
O 0.22 0.24 1.79
O -1.70 -0.30 2.81
H 3.26 0.92 -1.51
H 1.86 1.68 -2.32
H 2.13 1.94 -0.59
H -1.08 -1.38 -1.49
H -2.07 -1.71 0.77
H -2.28 -0.07 0.18
H -1.22 0.10 3.55